Enthalpies of isomers, calculated (gas phase, 298.15 K)

C8H9ClO (±0.2 kcal/mol)

| isomer | ΔH relative to the lowest isomer listed (kcal/mol) |
| --- | --- |
| C/C(=C/CCl)c1ccco1 | 0.3 |
| C/C(=C\CCl)c1ccco1 | 0.0 |

C12H16O2 (±0.6 kcal/mol)

| isomer | ΔH relative to the lowest isomer listed (kcal/mol) |
| --- | --- |
| C=CC[C@H](O)[C@H](O)Cc1ccccc1 | 17.4 |
| C[C@H](O)CC(=O)CCc1ccccc1 | 0.0 |
| O[C@H](CC1CC1)[C@H](O)c1ccccc1 | 24.7 |